Heart of single atoms of C, C20, calculated

Start (Å):
C -0.11 1.54 0.05
C 0.73 3.09 0.05
C 2.01 3.80 0.06
C 3.52 3.67 -0.02
C 4.80 2.62 -0.04
C 5.20 1.26 0.04
C 4.71 -0.20 0.08
C 3.71 -1.41 0.01
C 2.58 -2.58 -0.02
C 1.33 -3.60 -0.05
C 0.31 -4.86 0.11
C -1.40 -3.55 0.07
C -2.49 -2.54 -0.03
C -3.58 -1.49 -0.01
C -4.77 -0.27 0.04
C -5.20 1.23 -0.08
C -4.73 2.68 -0.05
C -3.64 3.62 0.06
C -1.98 3.67 -0.05
C -0.61 2.90 -0.07

Relaxed: C20
Energy released: 833 kcal/mol, ±2%

Relaxed positions (Å):
C (-0.07, 4.14, 1.90); C (1.27, 3.94, 1.87); C (2.37, 3.44, 1.67); C (3.34, 2.58, 1.27); C (3.91, 1.61, 0.79); C (4.14, 0.42, 0.19); C (3.96, -0.65, -0.38); C (3.37, -1.72, -0.97); C (2.51, -2.48, -1.41); C (1.32, -3.02, -1.74); C (0.11, -3.18, -1.89); C (-1.23, -2.98, -1.85); C (-2.33, -2.48, -1.65); C (-3.30, -1.63, -1.25); C (-3.87, -0.65, -0.78); C (-4.10, 0.54, -0.17); C (-3.92, 1.61, 0.39); C (-3.33, 2.68, 0.98); C (-2.47, 3.44, 1.42); C (-1.28, 3.98, 1.76)

Snake of single atoms of H, O and S, H4S5O3

Start (Å):
H -0.01 -0.04 0.03
S 0.56 1.05 -0.05
H 1.62 1.60 -0.07
S 2.55 0.80 0.02
O 3.10 -0.19 0.14
S 3.88 -1.13 0.00
H 4.87 -1.57 0.02
S 5.68 -0.76 -0.06
O 6.33 0.36 -0.15
O 7.04 1.27 -0.00
S 8.11 1.56 -0.09
H 8.84 0.60 -0.00

Relaxed: H2S3O3 and H2S2
Energy released: 1275 kcal/mol, ±2%

Relaxed positions (Å):
H (2.60, 1.45, 1.81); S (1.67, 1.68, 0.87); H (2.50, 4.05, 0.21); S (2.79, 2.87, -0.36); O (4.02, -0.15, -1.52); S (3.96, -0.77, -0.21); H (4.88, -2.86, -1.38); S (5.51, -2.44, -0.24); O (6.81, -1.85, -0.64); O (4.84, 0.11, 0.87); S (6.02, 1.19, 0.30); H (6.97, 0.27, 0.07)

Heated to 2200 K, 1.5 ps at each temperature: H2S2, SO2, HSO and HS

Table of single atoms of H, O and Si, Si7H8O7

Start (Å):
Si (-2.67, -1.81, 0.05); H (-1.40, -1.76, -0.11); H (-0.15, -1.79, 0.00); Si (1.20, -1.81, -0.01); O (2.54, -1.88, -0.10); Si (2.71, -0.82, 0.01); H (2.59, 0.52, -0.02); O (2.65, 1.74, 0.02); O (1.41, 1.89, -0.04); Si (0.09, 1.84, 0.01); Si (-1.02, 1.73, 0.06); Si (-2.51, 1.82, 0.03); H (-2.65, 0.83, -0.08); O (-2.71, -0.45, -0.07); H (-2.71, -1.90, -1.30); H (-2.78, -1.77, -2.63); O (-2.68, 1.82, -1.36); H (-2.66, 1.89, -2.72); Si (2.72, -1.78, -1.41); H (2.69, -1.74, -2.75); O (2.71, 1.81, -1.34); O (2.78, 1.89, -2.66)

Relaxed: Si7H5O4, HO, H2 (hydrogen) and O2 (oxygen)
Energy released: 12202 kJ/mol, ±2%

Heated to 2200 K, 1.5 ps at each temperature: Si7H6O5, H2 and O2 (oxygen)

Tree of single atoms of C and H, C7H4

Start (Å):
C -0.01 0.09 -0.01
C 0.07 0.90 -0.08
H 0.03 2.70 -0.01
H -0.02 3.60 -0.02
C -0.05 4.47 -0.03
H -1.86 1.98 0.09
C -0.90 1.68 0.08
C 1.03 1.57 0.02
C 1.93 1.90 -0.08
C -1.21 3.51 -0.02
H 1.26 3.54 -0.03

Relaxed: C5H2 and C2H2
Energy released: 47.3 eV, ±2%